Bonds broken and formed, calculated (isolated molecules, 298.15 K, bond dissociation enthalpies in kJ/mol, ±2 kJ/mol)

CCC(CCl)=NC + hydrogen ([H][H]) → CN=C(C)CCl + methane (C); broken C-C in CCC(CCl)=NC 332, H-H in hydrogen ([H][H]) 435; formed C-H in CN=C(C)CCl 386, C-H in methane (C) 438; ΔH 767 - 824 = -57 kJ/mol

CCCC(O)=NC + ammonia (N) → ethylamine (CCN) + CN=C(C)O; broken C-C in CCCC(O)=NC 340, N-H in ammonia (N) 449; formed C-N in ethylamine (CCN) 356, C-H in CN=C(C)O 396; ΔH 789 - 752 = 37 kJ/mol

CN=C(C#N)CC1CC1 + hydrogen chloride (Cl) → N#CC(CC1CC1)=NCCl + hydrogen ([H][H]); broken C-H in CN=C(C#N)CC1CC1 358, Cl-H in hydrogen chloride (Cl) 431; formed C-Cl in N#CC(CC1CC1)=NCCl 278, H-H in hydrogen ([H][H]) 435; ΔH 789 - 713 = 76 kJ/mol

CN=C(C)C(=O)OC + ammonia (N) → CN=C(C)C(N)=O + methanol (CO); broken C-O in CN=C(C)C(=O)OC 405, N-H in ammonia (N) 449; formed C-N in CN=C(C)C(N)=O 426, O-H in methanol (CO) 438; ΔH 854 - 864 = -10 kJ/mol